Geometry (computed, gas phase, Å, at the energy minimum)

47
C16H29NO
C -1.03 0.84 0.20
C 2.82 -1.33 0.44
O -1.19 0.10 2.88
H -1.00 -1.36 -1.11
H -1.55 3.60 -0.99
H 3.88 -1.59 0.59
C -1.57 1.45 -1.09
C 2.76 -0.06 -0.41
H 1.67 1.40 0.70
C -2.84 -2.10 3.68
C 0.25 -0.00 0.02
H 0.37 0.96 -2.96
H 2.41 -1.16 1.44
H -3.73 -1.60 1.77
C -3.25 -1.10 2.61
H 0.52 -1.02 -1.90
C -0.95 2.81 -1.45
H -2.16 -2.85 3.26
C 0.63 -2.49 -0.32
H 0.84 3.95 -1.53
C 0.50 3.04 -1.03
C 1.34 1.42 -2.78
H -2.81 -0.33 0.23
H 3.63 0.57 -0.19
H -1.42 0.74 -1.91
H 1.43 2.27 -3.46
H 0.40 -0.42 1.02
C 0.06 -1.20 -0.92
H 0.29 -3.34 -0.91
H -3.97 -0.39 3.02
N -2.07 0.02 0.81
H 2.11 0.70 -3.05
C 1.52 0.83 -0.23
H -3.71 -2.62 4.08
C 2.15 -2.53 -0.22
H -2.32 -1.60 4.49
H 2.43 -3.44 0.31
H -0.81 1.63 0.92
H 2.86 -0.35 -1.45
H 2.56 -2.63 -1.23
C 1.49 1.91 -1.34
C -2.07 -0.28 2.13
H -2.65 1.59 -0.99
H -1.05 2.95 -2.53
H 2.49 2.36 -1.28
H 0.54 3.25 0.04
H 0.20 -2.60 0.68
SMILES: CCC(=O)N[C@@H]1CCC[C@H](C)[C@@H]2CCCCC[C@@H]21

23
C9H9NO4
H 0.05 2.58 0.71
C 0.23 0.56 1.32
C -0.28 1.37 -1.01
H 0.75 1.11 -4.11
H -0.33 -3.86 1.71
C -0.58 -3.02 1.08
C -0.41 1.63 0.44
N 2.83 0.53 0.85
H -1.68 0.02 -3.52
H -0.19 -3.18 0.07
O 0.74 -1.71 2.61
H 0.38 0.21 3.18
H -1.46 1.66 0.72
C 0.02 -1.77 1.64
C 0.24 1.09 -3.16
O -0.05 0.88 2.63
H -1.66 -2.91 1.00
C 0.69 1.64 -1.92
O -1.30 0.69 -1.61
C -0.97 0.53 -2.91
H 1.62 2.15 -1.72
O -0.35 -0.69 0.92
C 1.70 0.50 1.07
SMILES: CC(=O)O[C@@](O)(C#N)Cc1ccco1

15
C3H3F3N2O4
C 0.08 0.65 0.26
O -1.06 -0.74 -2.82
O -2.12 -0.08 -1.05
N -1.12 -0.22 -1.73
F 1.82 -1.41 0.71
N 0.08 1.87 0.60
F -0.04 -2.22 0.02
O -0.06 -0.33 1.22
C 0.53 -1.54 1.01
C 0.17 0.33 -1.19
H 0.36 1.25 -1.73
H 0.00 3.00 2.05
H 0.93 -0.40 -1.44
F 0.41 -2.23 2.12
O 0.00 2.05 1.96
SMILES: O=[N+]([O-])C/C(=N/O)OC(F)(F)F